Bonds broken and formed (computed, isolated molecules, 298.15 K, bond dissociation enthalpies in kJ/mol, ±2 kJ/mol)

C#CCSc1conn1 + hydrogen ([H][H]) -> CSc1conn1 + acetylene (C#C); broken C-C in C#CCSc1conn1 496, H-H in hydrogen ([H][H]) 435; formed C-H in CSc1conn1 402, C-H in acetylene (C#C) 557; ΔH 931 - 959 = -28 kJ/mol